**Proton affinities, computed (gas phase, 298.15 K, ±0.5 kcal/mol)**

O=C(O)CC(=O)c1ccc(C(F)(F)F)cc1:

ion formed,atom,proton affinity (kcal/mol)
O=C(O)CC(=[OH+])c1ccc(C(F)(F)F)cc1,O,206.6

O=C(O)CC(=O)c1ccncc1:

ion formed,atom,proton affinity (kcal/mol)
O=C(O)CC(=O)c1cc[nH+]cc1,N,220.7
O=C(O)CC(=[OH+])c1ccncc1,O,191.5

O=C(S)CC(=O)C1CO1:

ion formed,atom,proton affinity (kcal/mol)
O=C(CC(=[OH+])S)C1CO1,O,202.3
O=C(S)CC(=O)C1C[OH+]1,O,193.2
O=C([SH2+])CC(=O)C1CO1,S,181.7

O=C(S)CC(=O)c1ccccc1:

ion formed,atom,proton affinity (kcal/mol)
O=C(S)CC(=[OH+])c1ccccc1,O,211.1
O=C([SH2+])CC(=O)c1ccccc1,S,185.8

O=CC(=O)CC(=O)C(F)F:

ion formed,atom,proton affinity (kcal/mol)
O=CC(=O)CC(=[OH+])C(F)F,O,185.3
O=CC(=[OH+])CC(=O)C(F)F,O,184.0

O=CC(=O)CC(=O)c1ccc(C(F)(F)F)cc1:

ion formed,atom,proton affinity (kcal/mol)
O=CC(=O)CC(=[OH+])c1ccc(C(F)(F)F)cc1,O,201.1

O=CCC(=O)C1CC1:

ion formed,atom,proton affinity (kcal/mol)
O=CCC(=[OH+])C1CC1,O,209.0

O=CCC(=O)CCl:

ion formed,atom,proton affinity (kcal/mol)
O=C(CCl)CC=[OH+],O,194.1
O=CCC(=[OH+])CCl,O,193.8

O=CCC(=O)c1ccc([N+](=O)[O-])cc1:

ion formed,atom,proton affinity (kcal/mol)
O=CCC(=[OH+])c1ccc([N+](=O)[O-])cc1,O,200.9

O=CCC(=O)c1ccccc1:

ion formed,atom,proton affinity (kcal/mol)
O=CCC(=[OH+])c1ccccc1,O,210.1

O=CCC(=O)c1ccco1:

ion formed,atom,proton affinity (kcal/mol)
O=CCC(=[OH+])c1ccco1,O,211.7

C#CC(=CC=C)C(=O)C(=C)C:

ion formed,atom,proton affinity (kcal/mol)
C#CC(=CC=C)C(=[OH+])C(=C)C,O,212.6